Electron affinities of radicals (computed, isolated molecules, 298.15 K, machine-learned potential, ±2 kJ/mol):

{"radical": "C=CCC(C)(C)[S]", "anion": "C=CCC(C)(C)[S-]", "electron_affinity_kj_per_mol": 217}
{"radical": "CCC[N]S(=O)(=O)c1cccc(N)c1", "anion": "CCC[N-]S(=O)(=O)c1cccc(N)c1", "electron_affinity_kj_per_mol": 299}
{"radical": "CCCNS(=O)(=O)c1cccc([NH])c1", "anion": "CCCNS(=O)(=O)c1cccc([NH-])c1", "electron_affinity_kj_per_mol": 220}
{"radical": "CO[CH]C(=O)OCC(C)=O", "anion": "CO[CH-]C(=O)OCC(C)=O", "electron_affinity_kj_per_mol": 171}
{"radical": "COCC(=O)O[CH]C(C)=O", "anion": "COCC(=O)O[CH-]C(C)=O", "electron_affinity_kj_per_mol": 197}
{"radical": "[CH2]C(=O)COC(=O)COC", "anion": "[CH2-]C(=O)COC(=O)COC", "electron_affinity_kj_per_mol": 217}
{"radical": "[O]C(=O)c1cccc(CCCO)c1", "anion": "O=C([O-])c1cccc(CCCO)c1", "electron_affinity_kj_per_mol": 355}
{"radical": "[O]CCCc1cccc(C(=O)O)c1", "anion": "O=C(O)c1cccc(CCC[O-])c1", "electron_affinity_kj_per_mol": 220}
{"radical": "[NH]c1cscc1C(F)(F)F", "anion": "[NH-]c1cscc1C(F)(F)F", "electron_affinity_kj_per_mol": 177}